Electron affinities of radicals, computed (isolated molecules, 298.15 K, ±2 kJ/mol)

radical: anion, electron affinity (kJ/mol)
C#CCC(O)C=C[NH]: C#CCC(O)C=C[NH-], 157.3
C#CC=C[C](O)C=O: C#CC=C[C-](O)C=O, 197.3
C=C(C)C([O])C=CC(C)C: C=C(C)C([O-])C=CC(C)C, 216.5
C=C(C)C([O])C=CC1CC1: C=C(C)C([O-])C=CC1CC1, 221.5
C#CCC=CC([O])C=C: C#CCC=CC([O-])C=C, 223.8
C=C(C)C([O])C=CCN: C=C(C)C([O-])C=CCN, 228.3
C#CCC([O])C=CN: C#CCC([O-])C=CN, 234.2
C#CC=CC([O])C(C)(C)C: C#CC=CC([O-])C(C)(C)C, 238.3
C#CCC([O])C=Cc1ccc(C)cc1: C#CCC([O-])C=Cc1ccc(C)cc1, 245.1
C#CCC([O])C=Cc1cccs1: C#CCC([O-])C=Cc1cccs1, 248.5
C#CCC([O])C=COc1ccccc1: C#CCC([O-])C=COc1ccccc1, 250.2
C#CC=CC([O])C=O: C#CC=CC([O-])C=O, 281.6
C#CC=CC([O])C(F)F: C#CC=CC([O-])C(F)F, 284.3
C#CC([O])C=Cc1ccc([N+](=O)[O-])cc1: C#CC([O-])C=Cc1ccc([N+](=O)[O-])cc1, 286.0
[C]#CCC=CC(O)C=C: [C-]#CCC=CC(O)C=C, 297.8
[C]#CCC(O)C=CN: [C-]#CCC(O)C=CN, 316.7
[C]#CCC(O)C=Cc1ccc(C)cc1: [C-]#CCC(O)C=Cc1ccc(C)cc1, 324.4
[C]#CCC(O)C=Cc1cccs1: [C-]#CCC(O)C=Cc1cccs1, 327.8
[C]#CC=CC(O)C(C)(C)C: [C-]#CC=CC(O)C(C)(C)C, 333.3
[C]#CCC(O)C=COc1ccccc1: [C-]#CCC(O)C=COc1ccccc1, 337.5
[C]#CC=CC(O)C=O: [C-]#CC=CC(O)C=O, 342.8
[C]#CC=CC(O)C(F)F: [C-]#CC=CC(O)C(F)F, 352.6
[C]#CC(O)C=Cc1ccc([N+](=O)[O-])cc1: [C-]#CC(O)C=Cc1ccc([N+](=O)[O-])cc1, 359.1